## Geometry and vibrations (computed, gas phase, Å, at the energy minimum)

### Cc1ccc2ccc(-c3ccccc3)cc2n1, C16H13N

Frequencies (harmonic, cm-1): 49, 61, 69, 87, 126, 167, 234, 266, 285, 308, 370, 412, 422, 457, 465, 489, 522, 575, 602, 625, 637, 680, 693, 710, 757, 773, 789, 793, 810, 858, 860, 919, 930, 940, 961, 978, 990, 992, 1006, 1016, 1027, 1042, 1060, 1060, 1102, 1143, 1165, 1173, 1202, 1214, 1244, 1269, 1294, 1308, 1335, 1355, 1381, 1407, 1412, 1443, 1476, 1487, 1493, 1498, 1530, 1555, 1602, 1627, 1651, 1655, 1669, 3041, 3104, 3156, 3174, 3176, 3178, 3181, 3190, 3195, 3196, 3197, 3198, 3208
Zero-point energy: 638.5 kJ/mol
Entropy at 298.15 K (vibrations below 60 cm^-1 counted as 60): 482.4 J/(mol K)
Rotational constants (GHz): 1.385, 0.230, 0.202

30
Cc1ccc2ccc(-c3ccccc3)cc2n1
C -3.5279 -2.3435 1.3150
H -2.1018 -2.0665 -0.2617
N 2.1941 -0.5751 -1.3245
C -2.5152 0.0129 2.3756
C 1.2146 0.1842 -0.7470
H 5.2322 -0.5526 -2.1531
C 0.1530 -0.4853 -0.0997
H -4.8607 -2.3534 3.0002
H 0.1830 -1.5660 -0.0770
C 3.2824 1.4596 -1.9972
C -0.8665 0.2150 0.5081
H -3.9244 -3.2556 0.8917
H -3.9460 -0.2554 3.9465
H 2.3580 3.3105 -1.4611
C 4.2515 -0.8023 -2.5584
C -0.8413 1.6340 0.4765
C 3.1862 0.0418 -1.9254
C 1.2303 1.5979 -0.7680
C 0.1778 2.3066 -0.1444
C -2.4951 -1.6770 0.6675
C 2.3124 2.2299 -1.4236
C -3.5465 -0.6545 3.0248
H -1.6529 2.1852 0.9308
C -4.0572 -1.8351 2.4964
H 4.0445 -1.8520 -2.3749
H 4.1247 1.9083 -2.5057
H -2.1097 0.9191 2.8051
H 0.1841 3.3885 -0.1722
C -1.9729 -0.4905 1.1900
H 4.2890 -0.6286 -3.6343

### C=Cc1ccc(Br)cc1C=C, C10H9Br

Frequencies (harmonic, cm-1): 69, 87, 115, 137, 165, 233, 279, 289, 326, 393, 431, 501, 520, 579, 632, 648, 692, 756, 788, 842, 868, 908, 939, 943, 974, 1014, 1032, 1048, 1058, 1106, 1125, 1200, 1248, 1287, 1306, 1324, 1336, 1430, 1448, 1459, 1512, 1594, 1634, 1673, 1680, 3149, 3150, 3165, 3174, 3191, 3205, 3215, 3243, 3244
Zero-point energy: 408.9 kJ/mol
Entropy at 298.15 K (vibrations below 60 cm^-1 counted as 60): 430.6 J/(mol K)
Rotational constants (GHz): 1.436, 0.425, 0.331

20
C=Cc1ccc(Br)cc1C=C
H 2.2909 0.8857 0.1643
C 0.5283 -0.2638 -0.4266
C -0.4032 0.3533 0.4286
C -1.9605 -1.4380 0.0021
H 0.9187 -1.9745 -1.6565
H -1.2962 -3.0099 -1.3021
C -1.6535 -0.2409 0.6255
C 1.8530 0.3350 -0.6588
C -0.5416 1.9854 2.2975
Br -3.6588 -2.2167 0.2781
C 0.1887 -1.4761 -1.0338
H -0.2938 2.9468 2.7221
H 0.5423 2.3201 0.5456
H -2.3917 0.2513 1.2417
C -1.0472 -2.0713 -0.8304
H 2.1258 -0.2691 -2.6671
H 3.5109 0.6881 -1.9080
C -0.0930 1.6327 1.0898
C 2.5334 0.2413 -1.8049
H -1.1525 1.3206 2.8930

### FC(F)(F)O[C@H]1O[C@H]1C1CCC1, C7H9F3O2

Frequencies (harmonic, cm-1): 28, 41, 70, 98, 149, 166, 215, 340, 369, 416, 437, 521, 540, 612, 643, 671, 703, 787, 791, 833, 878, 917, 937, 940, 963, 996, 1043, 1090, 1114, 1136, 1171, 1208, 1211, 1212, 1247, 1261, 1262, 1271, 1276, 1290, 1304, 1315, 1336, 1420, 1484, 1492, 1510, 1526, 3055, 3058, 3074, 3103, 3122, 3126, 3127, 3140, 3174
Zero-point energy: 420.0 kJ/mol
Entropy at 298.15 K (vibrations below 60 cm^-1 counted as 60): 439.7 J/(mol K)
Rotational constants (GHz): 2.109, 0.452, 0.423

21
FC(F)(F)O[C@H]1O[C@H]1C1CCC1
H 2.5616 -1.6820 1.2973
C 1.6897 -2.1795 0.8767
C 1.4319 -1.7213 -0.5756
O -0.7996 1.9419 0.1798
C -1.3863 0.9992 -0.6787
C -0.7454 -0.3031 -0.7459
F -0.4811 3.9899 0.7778
H -2.4504 1.1484 -0.8090
C 0.3870 -1.4566 1.2842
F -2.4654 3.4184 0.1658
H 1.7605 -3.2467 1.0692
C 0.5106 -0.6168 -0.0088
H 2.2785 -1.4100 -1.1817
H 1.0718 0.2967 0.1761
H 0.8514 -2.4639 -1.1245
H -0.4683 -2.1315 1.2281
O -0.6591 0.6690 -1.8226
F -0.9119 3.6041 -1.2986
H 0.3596 -0.9228 2.2308
C -1.1604 3.2205 -0.0500
H -1.3747 -1.1539 -0.9902

### FC(F)(F)O[C@H]1O[C@@H]1C1CCC1, C7H9F3O2

Frequencies (harmonic, cm-1): 33, 55, 61, 120, 125, 180, 246, 251, 376, 396, 459, 528, 568, 621, 656, 675, 706, 767, 791, 813, 894, 915, 941, 954, 971, 986, 1037, 1100, 1110, 1151, 1155, 1171, 1209, 1211, 1254, 1257, 1266, 1268, 1281, 1285, 1302, 1316, 1372, 1390, 1484, 1492, 1519, 1520, 3060, 3065, 3069, 3072, 3122, 3128, 3141, 3142, 3171
Zero-point energy: 420.0 kJ/mol
Entropy at 298.15 K (vibrations below 60 cm^-1 counted as 60): 440.2 J/(mol K)
Rotational constants (GHz): 2.818, 0.397, 0.388

21
FC(F)(F)O[C@H]1O[C@@H]1C1CCC1
C 0.8101 -0.0212 -0.5293
H -0.6776 -0.0339 -2.0341
C -2.1192 1.8469 -0.8516
H -0.4205 2.4374 -2.2411
H 1.6814 0.0194 -1.1742
C -0.4790 0.4806 -1.0920
C 0.8704 -0.9768 0.5581
H -2.7599 1.7024 -1.7198
F 2.2872 -1.6223 2.7908
O 1.1135 0.3698 0.8361
C -1.7413 0.4974 -0.2024
H -2.4380 -0.3330 -0.2935
H -0.0136 -1.4096 1.0098
C -0.6409 2.0095 -1.2664
F 3.2851 -3.1695 1.6702
O 1.9879 -1.8235 0.5926
C 2.1776 -2.4618 1.7648
H -1.4658 0.6349 0.8427
F 1.1686 -3.2928 2.0495
H -0.0743 2.5355 -0.4990
H -2.5517 2.6106 -0.2111

### O=S(=O)(Nc1cccnc1)c1nnon1, C6H5N5O3S

Frequencies (harmonic, cm-1): 27, 32, 40, 119, 130, 161, 236, 288, 309, 342, 398, 414, 417, 496, 546, 550, 620, 648, 659, 666, 670, 722, 745, 813, 852, 931, 933, 944, 974, 1007, 1041, 1042, 1063, 1071, 1138, 1207, 1214, 1248, 1259, 1280, 1344, 1394, 1436, 1464, 1489, 1518, 1535, 1630, 1637, 3154, 3187, 3211, 3228, 3562
Zero-point energy: 341.2 kJ/mol
Entropy at 298.15 K (vibrations below 60 cm^-1 counted as 60): 462.8 J/(mol K)
Rotational constants (GHz): 0.839, 0.470, 0.374

20
O=S(=O)(Nc1cccnc1)c1nnon1
C -0.4308 1.6274 -0.4380
N 1.5272 -2.2817 -1.0250
C 0.3077 -1.8834 -1.2138
C 0.6397 1.7062 2.0518
H -2.1727 -0.2685 -0.7453
H -0.3777 -0.1625 2.4320
O 2.1491 -1.9878 -2.1883
H 1.4719 3.5576 1.3378
H -0.8416 1.6081 -1.4417
N -1.5654 -0.4726 0.0376
N 1.2304 -1.3878 -3.0535
N 0.3260 2.6764 -0.1212
O -0.4065 -2.3372 1.1985
H 1.0889 1.7820 3.0308
C -0.1697 0.6284 1.7280
C 0.8529 2.7019 1.1046
N 0.1263 -1.3280 -2.4637
O -2.0330 -2.7699 -0.6446
S -1.0115 -2.0004 -0.0351
C -0.7111 0.5918 0.4490